**Computed electron affinities of radicals (gas phase, 298.15 K, machine-learned potential, ±0.5 kcal/mol)**

| radical | anion | electron affinity (kcal/mol) |
| --- | --- | --- |
| COCC([CH]C#N)N=O | COCC([CH-]C#N)N=O | 50.6 |
| [CH2]S(=O)(=O)CCN=O | [CH2-]S(=O)(=O)CCN=O | 59.6 |
| [CH2]S(=O)(=O)CC(O)N=O | [CH2-]S(=O)(=O)CC(O)N=O | 62.3 |